## Calculated enthalpies of isomers of C11H21NO2 (isolated molecules, 298.15 K, ±0.2 kcal/mol)

isomer	ΔH relative to the lowest isomer listed (kcal/mol)
CCO[C@@]1(N)CC[C@H]2COCC[C@@H]2C1	0.0
CCO[C@@]1(N)CC[C@H]2COCC[C@H]2C1	3.1
CCO[C@@]1(N)CC[C@@H]2COCC[C@@H]2C1	3.5
CCO[C@@]1(N)CC[C@@H]2COCC[C@H]2C1	6.0